Calculated enthalpies of isomers (isolated molecules, 298.15 K, ±0.016 eV):

**C17H28FN2OPS**

| isomer | ΔH relative to the lowest isomer listed (eV) |
| --- | --- |
| CS[C@]1(NO)CC[C@@H](F)CC[C@H]1[P@@](C)CCNc1ccccc1 | 0.000 |
| CS[C@]1(NO)CC[C@H](F)CC[C@H]1[P@@](C)CCNc1ccccc1 | 0.044 |
| CS[C@]1(NO)CC[C@H](F)CC[C@H]1[P@](C)CCNc1ccccc1 | 0.060 |
| CS[C@]1(NO)CC[C@@H](F)CC[C@H]1[P@](C)CCNc1ccccc1 | 0.084 |

**C5H7FO2S**

| isomer | ΔH relative to the lowest isomer listed (eV) |
| --- | --- |
| CS[C@H]1C(=O)OC[C@@H]1F | 0.000 |
| O=C(CS)C(=O)CCF | 0.565 |
| CC(=O)CC(=S)OCF | 0.595 |
| O=CCOC(=S)CCF | 1.022 |
| CS(=O)(=O)C1=C[C@H](F)C1 | 2.092 |